Electron affinities of radicals, calculated (gas phase, 298.15 K, from a machine-learned potential, ±2 kJ/mol):

radical: anion, electron affinity (kJ/mol)
- c1cnc2c(c1)[N]C2: c1cnc2c(c1)[N-]C2, 177.5
- c1cnc2c(c1)[N]CC2: c1cnc2c(c1)[N-]CC2, 154.2
- c1cnc2c(c1)[N]CN2: c1cnc2c(c1)[N-]CN2, 139.0
- c1cnc2c(c1)NC[N]2: c1cnc2c(c1)NC[N-]2, 154.5
- c1cnc2c(c1)[N]CO2: c1cnc2c(c1)[N-]CO2, 171.3